Computed conformers (gas phase, atoms numbered as in the SMILES, hydrogens last, ±0.004 eV):

O=C(O)Nc1ccnc(F)n1

conformer: shape | relative energy (eV)
1: O1-C2-O3-H12 0°; O1-C2-N4-C5 1°; C2-N4-C5-C6 -1° | 0.000
2: O1-C2-O3-H12 180°; O1-C2-N4-C5 -180°; C2-N4-C5-C6 180°; hydrogen bond O3-H···N11 1.75 Å | 0.065
3: O1-C2-O3-H12 0°; O1-C2-N4-C5 -180°; C2-N4-C5-C6 0° | 0.123
4: O1-C2-O3-H12 -180°; O1-C2-N4-C5 1°; C2-N4-C5-C6 0° | 0.319
5: O1-C2-O3-H12 0°; O1-C2-N4-C5 0°; C2-N4-C5-C6 179° | 0.324

C=C[C@@H](C)C[C@@H](C=C)NC(C)=O

1: C1-C2-C3-C4 113°; C2-C3-C5-C6 60°; C3-C5-C6-C7 66°; C5-C6-C7-C8 -119°; C5-C6-N9-C10 77° | 0.000
2: C1-C2-C3-C4 -4°; C2-C3-C5-C6 168°; C3-C5-C6-C7 176°; C5-C6-C7-C8 2°; C5-C6-N9-C10 108° | 0.014
3: C1-C2-C3-C4 107°; C2-C3-C5-C6 82°; C3-C5-C6-C7 178°; C5-C6-C7-C8 2°; C5-C6-N9-C10 100° | 0.028
4: C1-C2-C3-C4 110°; C2-C3-C5-C6 53°; C3-C5-C6-C7 -85°; C5-C6-C7-C8 143°; C5-C6-N9-C10 78° | 0.065
5: C1-C2-C3-C4 122°; C2-C3-C5-C6 -179°; C3-C5-C6-C7 -174°; C5-C6-C7-C8 -112°; C5-C6-N9-C10 -60° | 0.086

C=C[C@@H](C)C[C@H](C=C)NC(C)=O

1: C1-C2-C3-C4 114°; C2-C3-C5-C6 65°; C3-C5-C6-C7 57°; C5-C6-C7-C8 -133°; C5-C6-N9-C10 -95° | 0.000
2: C1-C2-C3-C4 132°; C2-C3-C5-C6 74°; C3-C5-C6-C7 -168°; C5-C6-C7-C8 118°; C5-C6-N9-C10 -116° | 0.021
3: C1-C2-C3-C4 -11°; C2-C3-C5-C6 63°; C3-C5-C6-C7 -176°; C5-C6-C7-C8 -1°; C5-C6-N9-C10 -106° | 0.025
4: C1-C2-C3-C4 120°; C2-C3-C5-C6 179°; C3-C5-C6-C7 -61°; C5-C6-C7-C8 123°; C5-C6-N9-C10 -80° | 0.050
5: C1-C2-C3-C4 108°; C2-C3-C5-C6 69°; C3-C5-C6-C7 65°; C5-C6-C7-C8 14°; C5-C6-N9-C10 -83° | 0.059

CC(=O)n1ccc([C@@H](O)c2csnn2)c1

1: C1-C2-N4-C5 -179°; C6-C7-C8-O9 169°; C7-C8-O9-H22 171°; C7-C8-C10-C11 2° | 0.000
2: C1-C2-N4-C5 -178°; C6-C7-C8-O9 -54°; C7-C8-O9-H22 -44°; C7-C8-C10-C11 -112° | 0.033
3: C1-C2-N4-C5 -1°; C6-C7-C8-O9 -59°; C7-C8-O9-H22 -46°; C7-C8-C10-C11 -114° | 0.036
4: C1-C2-N4-C5 -179°; C6-C7-C8-O9 66°; C7-C8-O9-H22 62°; C7-C8-C10-C11 112° | 0.039
5: C1-C2-N4-C5 1°; C6-C7-C8-O9 168°; C7-C8-O9-H22 -55°; C7-C8-C10-C11 -111° | 0.046

CS[C@@H]1C=CCC[C@@H]1CC(=O)O

1: C1-S2-C3-C4 58°; C7-C8-C9-C10 176°; C8-C9-C10-O11 -14°; C9-C10-O12-H26 179° | 0.000
2: C1-S2-C3-C4 -161°; C7-C8-C9-C10 151°; C8-C9-C10-O11 -28°; C9-C10-O12-H26 177° | 0.003
3: C1-S2-C3-C4 -67°; C7-C8-C9-C10 180°; C8-C9-C10-O11 -17°; C9-C10-O12-H26 178° | 0.028
4: C1-S2-C3-C4 -173°; C7-C8-C9-C10 67°; C8-C9-C10-O11 26°; C9-C10-O12-H26 -177° | 0.035
5: C1-S2-C3-C4 -58°; C7-C8-C9-C10 73°; C8-C9-C10-O11 10°; C9-C10-O12-H26 -179° | 0.048

CS[C@@H]1C=CCC[C@H]1CC(=O)O

1: C1-S2-C3-C4 62°; C7-C8-C9-C10 -71°; C8-C9-C10-O11 -18°; C9-C10-O12-H26 178° | 0.000
2: C1-S2-C3-C4 63°; C7-C8-C9-C10 -153°; C8-C9-C10-O11 38°; C9-C10-O12-H26 -178° | 0.018
3: C1-S2-C3-C4 -162°; C7-C8-C9-C10 -55°; C8-C9-C10-O11 110°; C9-C10-O12-H26 178° | 0.055
4: C1-S2-C3-C4 -162°; C7-C8-C9-C10 -66°; C8-C9-C10-O11 -22°; C9-C10-O12-H26 177° | 0.058
5: C1-S2-C3-C4 -76°; C7-C8-C9-C10 -71°; C8-C9-C10-O11 -13°; C9-C10-O12-H26 178° | 0.065